## Reaction enthalpies from bond strengths, calculated (isolated molecules, 298.15 K, bond dissociation enthalpies in kcal/mol, ±0.5 kcal/mol)

C#CC(C)CCOC + hydrogen chloride (Cl) → COCCl + isopropylacetylene (C#CC(C)C): ΔH 5.5 kcal/mol
  broken: C-C in C#CC(C)CCOC 88.6, Cl-H in hydrogen chloride (Cl) 103.0
  formed: C-Cl in COCCl 83.4, C-H in isopropylacetylene (C#CC(C)C) 102.7